# Calculated bond dissociation enthalpies (gas phase, 298.15 K, ±2 kJ/mol)

## CC(C)C1COC(C(F)(F)F)C1

| bond | radicals formed | bond dissociation enthalpy (kJ/mol) |
| --- | --- | --- |
| C-C | C[CH]C + FC(F)(F)C1C[CH]CO1 | 363.5 |
| C-C | [CH3] + C[CH]C1COC(C(F)(F)F)C1 | 370.7 |
| C-H | CC(C)C1CO[C](C(F)(F)F)C1 + [H] | 395.1 |
| C-C | CC(C)C1C[CH]OC1 + F[C](F)F | 396.8 |
| C-H | CC(C)C1[CH]OC(C(F)(F)F)C1 + [H] | 397.3 |
| C-H | CC(C)[C]1COC(C(F)(F)F)C1 + [H] | 408.3 |
| C-H | C[C](C)C1COC(C(F)(F)F)C1 + [H] | 408.8 |
| C-H | CC(C)C1[CH]C(C(F)(F)F)OC1 + [H] | 415.0 |
| C-H | [CH2]C(C)C1COC(C(F)(F)F)C1 + [H] | 427.7 |
| C-F | CC(C)C1COC([C](F)F)C1 + [F] | 533.7 |

## CC(C)C1COC(C(N)=O)C1

| bond | radicals formed | bond dissociation enthalpy (kJ/mol) |
| --- | --- | --- |
| C-C | CC(C)C1C[CH]OC1 + N[C]=O | 354.4 |
| C-H | CC(C)C1CO[C](C(N)=O)C1 + [H] | 359.9 |
| C-C | C[CH]C + NC(=O)C1C[CH]CO1 | 363.7 |
| C-C | [CH3] + C[CH]C1COC(C(N)=O)C1 | 371.3 |
| C-H | CC(C)C1[CH]OC(C(N)=O)C1 + [H] | 396.2 |
| C-H | CC(C)[C]1COC(C(N)=O)C1 + [H] | 408.4 |
| C-H | C[C](C)C1COC(C(N)=O)C1 + [H] | 409.2 |
| C-H | CC(C)C1[CH]C(C(N)=O)OC1 + [H] | 415.7 |
| C-N | CC(C)C1COC([C]=O)C1 + [NH2] | 426.5 |
| C-H | [CH2]C(C)C1COC(C(N)=O)C1 + [H] | 427.6 |
| N-H | CC(C)C1COC(C([NH])=O)C1 + [H] | 485.3 |

## CC(C)C1COC(CN)C1

| bond | radicals formed | bond dissociation enthalpy (kJ/mol) |
| --- | --- | --- |
| C-C | CC(C)C1C[CH]OC1 + [CH2]N | 332.9 |
| C-C | C[CH]C + NCC1C[CH]CO1 | 361.2 |
| C-N | [CH2]C1CC(C(C)C)CO1 + [NH2] | 367.0 |
| C-C | [CH3] + C[CH]C1COC(CN)C1 | 370.0 |
| C-H | CC(C)C1COC([CH]N)C1 + [H] | 386.3 |
| C-H | CC(C)C1CO[C](CN)C1 + [H] | 391.8 |
| C-H | CC(C)C1[CH]OC(CN)C1 + [H] | 392.4 |
| C-H | CC(C)[C]1COC(CN)C1 + [H] | 407.2 |
| C-H | C[C](C)C1COC(CN)C1 + [H] | 408.9 |
| C-H | CC(C)C1[CH]C(CN)OC1 + [H] | 413.9 |
| N-H | CC(C)C1COC(C[NH])C1 + [H] | 421.5 |
| C-H | [CH2]C(C)C1COC(CN)C1 + [H] | 426.2 |